**Computed conformers of C=C[C@@H](O/C=C\c1ccc(Cl)cc1)c1ccco1 (gas phase, atoms numbered as in the SMILES, hydrogens last, machine-learned potential, ±0.004 eV)**

conformer: shape | relative energy (eV)
- 1: C1-C2-C3-O4 7°; C2-C3-O4-C5 -160°; C3-O4-C5-C6 -162°; C5-C6-C7-C8 178°; C2-C3-C14-C15 -115° | 0.000
- 2: C1-C2-C3-O4 120°; C2-C3-O4-C5 -69°; C3-O4-C5-C6 -177°; C5-C6-C7-C8 -2°; C2-C3-C14-C15 128° | 0.005
- 3: C1-C2-C3-O4 119°; C2-C3-O4-C5 -70°; C3-O4-C5-C6 169°; C5-C6-C7-C8 -178°; C2-C3-C14-C15 128° | 0.006
- 4: C1-C2-C3-O4 4°; C2-C3-O4-C5 -165°; C3-O4-C5-C6 -171°; C5-C6-C7-C8 9°; C2-C3-C14-C15 127° | 0.008
- 5: C1-C2-C3-O4 -139°; C2-C3-O4-C5 57°; C3-O4-C5-C6 179°; C5-C6-C7-C8 178°; C2-C3-C14-C15 123° | 0.042